Conformers of CC(C)[C@@H]1CCCO[C@H]1[Si](C)(C)C, computed (isolated molecules, atoms numbered as in the SMILES, hydrogens last, ±0.1 kcal/mol):

conformer  shape                                                                              relative energy (kcal/mol)
1          C1-C2-C4-C5 -61°; O8-C9-Si10-C11 81°; C2 on C4 equatorial; Si10 on C9 equatorial   0.00
2          C1-C2-C4-C5 -163°; O8-C9-Si10-C11 -35°; C2 on C4 axial; Si10 on C9 axial           3.25
3          C1-C2-C4-C5 82°; O8-C9-Si10-C11 -157°; C2 on C4 equatorial; Si10 on C9 equatorial  3.33